# Enthalpies of homolysis of CC(C)c1cc(F)ccn1 (calculated, isolated molecules, 298.15 K, from a machine-learned potential, ±0.5 kcal/mol)

| bond | radicals formed | enthalpy of homolysis (kcal/mol) |
| --- | --- | --- |
| C-C | [CH3] + C[CH]c1cc(F)ccn1 | 77.4 |
| C-C | C[CH]C + Fc1c[c]ncc1 | 98.6 |
| C-F | CC(C)c1c[c]ccn1 + [F] | 126.2 |
| C-H | [CH2]C(C)c1cc(F)ccn1 + [H] | 102.1 |
| C-H | C[C](C)c1cc(F)ccn1 + [H] | 86.5 |
| C-H | CC(C)c1[c]c(F)ccn1 + [H] | 115.3 |
| C-H | CC(C)c1cc(F)[c]cn1 + [H] | 116.1 |
| C-H | CC(C)c1cc(F)c[c]n1 + [H] | 107.2 |